**Calculated heats of reaction (isolated molecules, 298.15 K, ±1.7 to 4 kJ/mol)**

| reaction | type | reaction enthalpy (kJ/mol) | ΔG (kJ/mol) |
| --- | --- | --- | --- |
| N#Cc1cc(-c2ccc(C(F)(F)F)cc2)no1 + ClCl -> N#Cc1cc(-c2ccc(C(F)(F)F)cc2Cl)no1 + Cl | chlorination of the aromatic ring | -111 | -107 |
| CC(C)(C)c1cccc(NC(=O)CC(N)=O)c1 + C -> CC(C)C + Cc1cccc(NC(=O)CC(N)=O)c1 | exchange of groups with methane | 14 | 1 |
| CSC(O)CCc1ccccc1 + C -> CCCc1ccccc1 + CSCO | exchange of groups with methane | 30 | 18 |
| [C-]#[N+]CCC -> CCCC#N | rearrangement of the isocyanide to the nitrile | -95 | -94 |
| NC1C=CCC1 + Br -> NC1CCC(Br)C1 | addition of hydrogen bromide to the C=C bond | -68 | -23 |
| CC(C)CCCOO + ClCl -> CC(C)(Cl)CCCOO + Cl | chlorination of a saturated carbon | -141 | -136 |
| CSc1c[nH]c2cc(S)ccc12 + ClCl -> CSc1c[nH]c2c(Cl)c(S)ccc12 + Cl | chlorination of the aromatic ring | -127 | -123 |
| C#CC=CO + Cl -> C#CCC(O)Cl | addition of hydrogen chloride to the C=C bond | -40 | 4 |
| NC(=O)CC(N)CBr + ClCl -> NC(=O)CC(N)(Cl)CBr + Cl | chlorination of a saturated carbon | -142 | -140 |
| COCOCP(C)C + ClCl -> COCOC(Cl)P(C)C + Cl | chlorination of a saturated carbon | -127 | -124 |
| O=C(CCF)COC(F)(F)F + ClCl -> O=C(COC(F)(F)F)C(Cl)CF + Cl | chlorination of a saturated carbon | -105 | -100 |
| Cc1cccnc1C(C)C + ClCl -> Cc1cc(Cl)cnc1C(C)C + Cl | chlorination of the aromatic ring | -121 | -119 |